**Conformers of C#CCC[C@H](O)[S@@](C)=O, computed (gas phase, atoms numbered as in the SMILES, hydrogens last, from a machine-learned potential, ±0.4 kJ/mol)**

conformer	shape	ΔE (kJ/mol)
1	C2-C3-C4-C5 -64°; C3-C4-C5-O6 -69°; C4-C5-O6-H16 -165°; C4-C5-S7-C8 55°; hydrogen bond O6-H···O9 2.08 Å	0.0
2	C2-C3-C4-C5 -179°; C3-C4-C5-O6 -66°; C4-C5-O6-H16 -164°; C4-C5-S7-C8 55°; hydrogen bond O6-H···O9 2.06 Å	1.5
3	C2-C3-C4-C5 -75°; C3-C4-C5-O6 -171°; C4-C5-O6-H16 -163°; C4-C5-S7-C8 53°; hydrogen bond O6-H···O9 1.96 Å	4.6
4	C2-C3-C4-C5 59°; C3-C4-C5-O6 179°; C4-C5-O6-H16 -166°; C4-C5-S7-C8 54°; hydrogen bond O6-H···O9 2.05 Å	4.6
5	C2-C3-C4-C5 72°; C3-C4-C5-O6 -76°; C4-C5-O6-H16 -165°; C4-C5-S7-C8 56°; hydrogen bond O6-H···O9 2.07 Å	12.4